# Electron affinities of radicals, calculated (isolated molecules, 298.15 K, from a machine-learned potential, ±0.6 kcal/mol)

radical	anion	electron affinity (kcal/mol)
[O]P(=O)(O)OCCCCC(F)(F)F	O=P([O-])(O)OCCCCC(F)(F)F	104.8